Calculated forces (kJ/mol/Å, ±0.9) and positions (Å), a distorted molecule. Atoms in the order of the SMILES, hydrogens last

COC(=O)C/N=C\c1ccc(N)cc1

Energy above the relaxed shape: 163.9 kJ/mol

26
forces, positions
C 342.2 -26.4 -68.1 4.045 2.338 0.138
O 275.2 4.1 127.3 3.196 1.641 1.017
C -442.6 63.7 -183.5 1.981 1.690 0.667
O 41.0 -115.3 186.0 1.588 2.267 -0.361
C 190.5 87.0 56.8 1.047 0.960 1.682
N 309.9 113.0 157.9 -0.217 1.625 1.782
C -298.5 -174.6 -141.7 -1.214 1.146 1.264
C 59.5 131.2 120.3 -1.475 -0.051 0.417
C 362.1 82.8 -351.9 -0.644 -0.331 -0.613
C -576.5 -62.8 475.7 -0.765 -1.388 -1.488
C 290.0 -103.0 -343.2 -1.975 -2.242 -1.201
N 154.2 137.7 53.5 -2.180 -3.422 -2.024
C 239.4 395.3 140.2 -2.839 -1.991 -0.195
C -252.5 -200.9 81.4 -2.563 -0.815 0.622
H 0.0 -39.1 35.7 3.764 3.384 -0.031
H -27.7 20.2 -9.5 4.058 1.819 -0.821
H -245.9 40.5 -14.3 5.169 2.226 0.493
H -17.1 -74.7 -53.3 1.003 -0.079 1.432
H -84.6 31.4 -100.4 1.607 0.971 2.672
H -120.9 78.0 23.8 -2.111 1.654 1.482
H -111.5 -102.6 93.5 0.170 0.419 -0.924
H 232.2 -68.5 -305.6 -0.173 -1.550 -2.264
H -28.8 35.7 80.4 -1.754 -3.456 -2.955
H -113.9 -41.7 -13.8 -3.118 -3.707 -2.035
H -231.8 -164.9 58.3 -3.603 -2.619 0.009
H 56.2 -45.7 -105.1 -3.232 -0.548 1.488